**Calculated reaction thermochemistry (gas phase, 298.15 K, ±0.6 kcal/mol)**

reaction	type	reaction enthalpy (kcal/mol)
O=Cc1cc(CO)on1 + hydrogen cyanide, C#N ⇌ N#CC(O)c1cc(CO)on1	addition of hydrogen cyanide to the carbonyl group	-10.5
O=Cc1cc(CO)on1 + methane, C ⇌ methanol, CO + Cc1cc(C=O)no1	exchange of groups with methane	2.0
COCCCS + methane, C ⇌ CCOC + CCS	exchange of groups with methane	3.2
COCCCS + chlorine, ClCl ⇌ SCCCOCCl + hydrogen chloride, Cl	chlorination of a saturated carbon	-32.5
Nc1cc(C=O)n[nH]1 + hydrogen cyanide, C#N ⇌ N#CC(O)c1cc(N)[nH]n1	addition of hydrogen cyanide to the carbonyl group	-10.2
Nc1cc(C=O)n[nH]1 + water, O ⇌ Nc1cc(C(O)O)n[nH]1	hydration of the carbonyl group	-3.5
N#CC(C=O)CCF + chlorine, ClCl ⇌ N#CC(Cl)(C=O)CCF + hydrogen chloride, Cl	chlorination of a saturated carbon	-22.5
N#CC(C=O)CCF + hydrogen cyanide, C#N ⇌ N#CC(O)C(C#N)CCF	addition of hydrogen cyanide to the carbonyl group	-12.7
NC(=O)C(Cl)Cl + water, O ⇌ NC(=O)C(O)Cl + hydrogen chloride, Cl	exchange of chlorine for hydroxyl	-5.1
NC(=O)C(Cl)Cl + chlorine, ClCl ⇌ NC(=O)C(Cl)(Cl)Cl + hydrogen chloride, Cl	chlorination of a saturated carbon	-20.7
C#Cc1ccc(F)cn1 + nitric acid, O[N+](=O)[O-] ⇌ C#Cc1ccc(F)c([N+](=O)[O-])n1 + water, O	nitration of the aromatic ring with nitric acid	-22.0
C#Cc1ccc(F)cn1 + hydrogen, [H][H] ⇌ C=Cc1ccc(F)cn1	hydrogenation of the C#C bond to C=C	-44.1
NC1CC(=O)N(N)C1 + chlorine, ClCl ⇌ NN1CC(N)(Cl)CC1=O + hydrogen chloride, Cl	chlorination of a saturated carbon	-34.6
NC1CC(=O)N(N)C1 + chlorine, ClCl ⇌ NC1CC(=O)N(N)C1Cl + hydrogen chloride, Cl	chlorination of a saturated carbon	-34.3
O=C(O)CC(O)C(O)F ⇌ O=C(O)CC(=O)C(O)F + hydrogen, [H][H]	loss of hydrogen from the alcohol	22.0
O=C(O)CC(O)C(O)F + methane, C ⇌ CCC(O)C(O)F + formic acid, O=CO	exchange of groups with methane	9.9